Reaction thermochemistry (calculated, gas phase, 298.15 K, machine-learned potential, ±3 kJ/mol)

reaction: type; heat of reaction (kJ/mol)
C#CCS(=O)(=O)NCCl + chlorine, ClCl = C#CC(Cl)S(=O)(=O)NCCl + hydrogen chloride, Cl: chlorination of a saturated carbon; -86.1
C#CCS(=O)(=O)NCCl + methane, C = acetylene, C#C + CCS(=O)(=O)NCCl: exchange of groups with methane; 13.4
C#CCS(=O)(=O)NCCl + methane, C = propyne, C#CC + CS(=O)(=O)NCCl: exchange of groups with methane; -2.0
C#CCS(=O)(=O)NCCl + hydrogen, [H][H] = C=CCS(=O)(=O)NCCl: hydrogenation of the C#C bond to C=C; -177.8
C#CCS(=O)(=O)NCCl + water, O = C#CCS(=O)(=O)NCO + hydrogen chloride, Cl: exchange of chlorine for hydroxyl; 4.8
C#CCS(=O)(=O)NCCl + chlorine, ClCl = C#CCS(=O)(=O)NC(Cl)Cl + hydrogen chloride, Cl: chlorination of a saturated carbon; -101.6